**Computed reaction enthalpies from bond strengths (isolated molecules, 298.15 K, bond dissociation enthalpies in kJ/mol, ±2 kJ/mol)**

CCCB(O)O + hydrogen peroxide (OO) → CC(O)CB(O)O + water (O); broken C-H in CCCB(O)O 405, O-O in hydrogen peroxide (OO) 210; formed C-O in CC(O)CB(O)O 408, H-O in water (O) 496; ΔH 615 - 904 = -289 kJ/mol

CC(=O)OCNC(=O)c1ccccc1 + hydrogen sulfide (S) → CC(=O)OS + CNC(=O)c1ccccc1; broken O-C in CC(=O)OCNC(=O)c1ccccc1 359, S-H in hydrogen sulfide (S) 380; formed O-S in CC(=O)OS 255, C-H in CNC(=O)c1ccccc1 391; ΔH 739 - 646 = 93 kJ/mol